## Bonds broken and formed, calculated (isolated molecules, 298.15 K, bond dissociation enthalpies in kcal/mol, ±0.5 kcal/mol)

CSc1cocc1CN + hydrogen chloride, Cl -> CSc1cocc1C(N)Cl + hydrogen, [H][H]
Broken: C-H in CSc1cocc1CN 82.5, Cl-H in hydrogen chloride, Cl 103.0
Formed: C-Cl in CSc1cocc1C(N)Cl 71.4, H-H in hydrogen, [H][H] 104.1
ΔH = 185.5 - 175.5 = 10.0 kcal/mol

CSc1cocc1Cc1ccccc1 + hydrogen fluoride, F -> CSc1cocc1F + toluene, Cc1ccccc1
Broken: C-C in CSc1cocc1Cc1ccccc1 100.9, F-H in hydrogen fluoride, F 136.3
Formed: C-F in CSc1cocc1F 126.6, C-H in toluene, Cc1ccccc1 89.5
ΔH = 237.2 - 216.1 = 21.1 kcal/mol

CSc1cocc1F + hydrogen chloride, Cl -> Fc1cocc1SCCl + hydrogen, [H][H]
Broken: C-H in CSc1cocc1F 94.6, Cl-H in hydrogen chloride, Cl 103.0
Formed: C-Cl in Fc1cocc1SCCl 77.2, H-H in hydrogen, [H][H] 104.1
ΔH = 197.6 - 181.3 = 16.3 kcal/mol

CSc1cocc1[N+](=O)[O-] + chlorine, ClCl -> CSc1c([N+](=O)[O-])coc1Cl + hydrogen chloride, Cl
Broken: C-H in CSc1cocc1[N+](=O)[O-] 121.7, Cl-Cl in chlorine, ClCl 57.8
Formed: C-Cl in CSc1c([N+](=O)[O-])coc1Cl 101.9, H-Cl in hydrogen chloride, Cl 103.0
ΔH = 179.5 - 204.9 = -25.4 kcal/mol